**Reaction thermochemistry (calculated, isolated molecules, 298.15 K, machine-learned potential, ±0.6 kcal/mol)**

reaction: type, reaction enthalpy (kcal/mol)
- C=CC(C)(C)Cc1ccccc1 + O → CC(C)(CCO)Cc1ccccc1: addition of water to the C=C bond, -7.2
- C=CC(C)(C)Cc1ccccc1 + [H][H] → CCC(C)(C)Cc1ccccc1: hydrogenation of the C=C bond, -29.7
- C=CC(C)(C)Cc1ccccc1 + O[N+](=O)[O-] → C=CC(C)(C)Cc1cccc([N+](=O)[O-])c1 + O: nitration of the aromatic ring with nitric acid, -31.4
- C=CC(C)(C)Cc1ccccc1 + ClCl → C=CC(C)(CCl)Cc1ccccc1 + Cl: chlorination of a saturated carbon, -29.2
- C=CC(C)(C)Cc1ccccc1 + C → C=C + CC(C)(C)Cc1ccccc1: exchange of groups with methane, 4.2
- C=CC(C)(C)Cc1ccccc1 + ClCl → C=CC(C)(C)Cc1cccc(Cl)c1 + Cl: chlorination of the aromatic ring, -29.9
- C=CC(C)(C)Cc1ccccc1 + ClCl → C=CC(C)(C)Cc1ccc(Cl)cc1 + Cl: chlorination of the aromatic ring, -29.7
- C=CC(C)(C)Cc1ccccc1 + Cl → CC(C)(CCCl)Cc1ccccc1: addition of hydrogen chloride to the C=C bond, -14.0
- C=CCC(C)(C)Br → C=CCC(=C)C + Br: loss of hydrogen bromide, 19.5
- C=CCC(C)(C)Br + BrBr → CC(C)(Br)CC(Br)CBr: addition of bromine to the C=C bond, -27.7
- C=CCC(C)(C)Br + C=CC=C → CC(C)(Br)CC1CC=CCC1: Diels-Alder reaction with 1,3-butadiene, -37.9
- C=CCC(C)(C)Br → C=CC=C(C)C + Br: loss of hydrogen bromide, 14.1
- C=CCC(C)(C)Br + [H][H] → CCCC(C)(C)Br: hydrogenation of the C=C bond, -29.8
- C=CCC(C)(C)Br + Br → CC(Br)CC(C)(C)Br: addition of hydrogen bromide to the C=C bond, -17.8
- C=CCC(C)(C)Br + Cl → CC(C)(Br)CCCCl: addition of hydrogen chloride to the C=C bond, -14.8
- C=CCC(C)(C)Br + Br → CC(C)(Br)CCCBr: addition of hydrogen bromide to the C=C bond, -17.0
- C=CCC(C)(C)C(C)=O + CN → C=CCC(C)(C)C(C)=NC + O: imine formation with methylamine, 0.0
- C=CCC(C)(C)C(C)=O + NO → C=CCC(C)(C)C(C)=NO + O: oxime formation, -10.5
- C=CCC(C)(C)C(C)=O + C=CC=C → CC(=O)C(C)(C)CC1CC=CCC1: Diels-Alder reaction with 1,3-butadiene, -38.2
- C=CCC(C)(C)C(C)=O + O → CC(=O)C(C)(C)CC(C)O: addition of water to the C=C bond, -13.5
- C=CCC(C)(C)C(C)=O + Cl → CC(=O)C(C)(C)CCCCl: addition of hydrogen chloride to the C=C bond, -14.6
- C=CCC(C)(C)C(C)=O + Br → CC(=O)C(C)(C)CCCBr: addition of hydrogen bromide to the C=C bond, -16.9
- C=CCC(C)(C)C(C)=O + C → C=CCC(C)C + CC(C)=O: exchange of groups with methane, 3.3
- C=CCC(C)(C)C(C)=O + Cl → CC(=O)C(C)(C)CC(C)Cl: addition of hydrogen chloride to the C=C bond, -16.7
- C=CCC(C)(C)C(N)=O + O → CC(O)CC(C)(C)C(N)=O: addition of water to the C=C bond, -13.6
- C=CCC(C)(C)C(N)=O + Br → CC(C)(CCCBr)C(N)=O: addition of hydrogen bromide to the C=C bond, -16.8
- C=CCC(C)(C)C(N)=O + [H][H] → CCCC(C)(C)C(N)=O: hydrogenation of the C=C bond, -29.4
- C=CCC(C)(C)C(N)=O + C → C=CCC(C)(C)C + NC=O: exchange of groups with methane, 7.8
- C=CCC(C)(C)C(N)=O + C=CC=C → CC(C)(CC1CC=CCC1)C(N)=O: Diels-Alder reaction with 1,3-butadiene, -37.6
- C=CCC(C)(C)C(N)=O + ClCl → C=CCC(C)(CCl)C(N)=O + Cl: chlorination of a saturated carbon, -28.1
- C=CCC(C)(C)C(N)=O + ClCl → C=CC(Cl)C(C)(C)C(N)=O + Cl: chlorination of a saturated carbon, -29.5
- C=CCC(C)(C)C(N)=O + O → C=CCC(C)(C)C(=O)O + N: hydrolysis of the C(=O)-N bond, 0.9
- C=CCC(C)(C)CN + [H][H] → CCCC(C)(C)CN: hydrogenation of the C=C bond, -28.8
- C=CCC(C)(C)CN + C=CC=C → CC(C)(CN)CC1CC=CCC1: Diels-Alder reaction with 1,3-butadiene, -36.8
- C=CCC(C)(C)CN + C → C=CCC(C)C + CCN: exchange of groups with methane, 5.1
- C=CCC(C)(C)CN + C → C=CCC(C)CN + CC: exchange of groups with methane, 5.1
- C=CCC(C)(C)CN + Cl → CC(C)(CN)CCCCl: addition of hydrogen chloride to the C=C bond, -14.0
- C=CCC(C)(C)CN + Cl → CC(Cl)CC(C)(C)CN: addition of hydrogen chloride to the C=C bond, -16.4
- C=CCC(C)(C)CN + O → CC(O)CC(C)(C)CN: addition of water to the C=C bond, -14.1
- C=CCC(C)(C)CN + ClCl → C=CCC(C)(C)C(N)Cl + Cl: chlorination of a saturated carbon, -35.1
- C=CCC(C)(C)Cl + [H][H] → CCCC(C)(C)Cl: hydrogenation of the C=C bond, -29.7
- C=CCC(C)(C)Cl + O → CC(C)(Cl)CCCO: addition of water to the C=C bond, -8.3
- C=CCC(C)(C)Cl → C=CCC(=C)C + Cl: loss of hydrogen chloride, 17.9
- C=CCC(C)(C)Cl + Br → CC(C)(Cl)CCCBr: addition of hydrogen bromide to the C=C bond, -16.9
- C=CCC(C)(C)Cl + Cl → CC(Cl)CC(C)(C)Cl: addition of hydrogen chloride to the C=C bond, -16.1
- C=CCC(C)(C)Cl + Br → CC(Br)CC(C)(C)Cl: addition of hydrogen bromide to the C=C bond, -17.8
- C=CCC(C)(C)Cl → C=CC=C(C)C + Cl: loss of hydrogen chloride, 12.6
- C=CCC(C)(C)Cl + BrBr → CC(C)(Cl)CC(Br)CBr: addition of bromine to the C=C bond, -27.6
- C=CCC(C)(C)F + ClCl → C=CC(Cl)C(C)(C)F + Cl: chlorination of a saturated carbon, -28.4
- C=CCC(C)(C)F + O → CC(O)CC(C)(C)F: addition of water to the C=C bond, -12.6
- C=CCC(C)(C)F + O → CC(C)(F)CCCO: addition of water to the C=C bond, -8.6
- C=CCC(C)(C)F + BrBr → CC(C)(F)CC(Br)CBr: addition of bromine to the C=C bond, -27.7
- C=CCC(C)(C)F + [H][H] → CCCC(C)(C)F: hydrogenation of the C=C bond, -29.7
- C=CCC(C)(C)F + C → C=C + CCC(C)(C)F: exchange of groups with methane, 5.4
- C=CCC(C)(C)F + ClCl → C=CCC(C)(F)CCl + Cl: chlorination of a saturated carbon, -27.4
- C=CCC(C)(C)F + Cl → CC(C)(F)CCCCl: addition of hydrogen chloride to the C=C bond, -14.0
- C=CCC(C)(C)N + Cl → CC(Cl)CC(C)(C)N: addition of hydrogen chloride to the C=C bond, -16.2
- C=CCC(C)(C)N + Br → CC(Br)CC(C)(C)N: addition of hydrogen bromide to the C=C bond, -17.9
- C=CCC(C)(C)N + [H][H] → CCCC(C)(C)N: hydrogenation of the C=C bond, -29.0
- C=CCC(C)(C)N + ClCl → C=CC(Cl)C(C)(C)N + Cl: chlorination of a saturated carbon, -30.5
- C=CCC(C)(C)N + Cl → CC(C)(N)CCCCl: addition of hydrogen chloride to the C=C bond, -14.4
- C=CCC(C)(C)N + ClCl → C=CCC(C)(N)CCl + Cl: chlorination of a saturated carbon, -29.4
- C=CCC(C)(C)N + C → C=CCC + CC(C)N: exchange of groups with methane, 6.2
- C=CCC(C)(C)N + Br → CC(C)(N)CCCBr: addition of hydrogen bromide to the C=C bond, -16.3